## Bonds broken and formed, computed (isolated molecules, 298.15 K, bond dissociation enthalpies in kJ/mol, from a machine-learned potential, ±2 kJ/mol)

NCCNC(=O)OCCO + ammonia, N → NCO + COC(=O)NCCN; broken C-C in NCCNC(=O)OCCO 364.4, N-H in ammonia, N 448.6; formed C-N in NCO 368.7, C-H in COC(=O)NCCN 413.3; ΔH 813.0 - 782.0 = 31.0 kJ/mol

C=CCOC(C=C)Oc1ccccc1 + hydrogen fluoride, F → C=CF + C=CC(OC)Oc1ccccc1; broken C-C in C=CCOC(C=C)Oc1ccccc1 410.0, F-H in hydrogen fluoride, F 570.3; formed C-F in C=CF 519.4, C-H in C=CC(OC)Oc1ccccc1 407.6; ΔH 980.3 - 927.0 = 53.3 kJ/mol

CC(=O)NC=CCS(C)(=O)=O + water, O → CS(=O)(=O)O + CC=CNC(C)=O; broken S-C in CC(=O)NC=CCS(C)(=O)=O 248.2, O-H in water, O 496.4; formed S-O in CS(=O)(=O)O 378.3, C-H in CC=CNC(C)=O 353.9; ΔH 744.6 - 732.2 = 12.4 kJ/mol

NCC1C=CC(c2ccc(C(F)(F)F)cc2)C=C1 + chlorine, ClCl → NCC1(Cl)C=CC(c2ccc(C(F)(F)F)cc2)C=C1 + hydrogen chloride, Cl; broken C-H in NCC1C=CC(c2ccc(C(F)(F)F)cc2)C=C1 318.8, Cl-Cl in chlorine, ClCl 242.0; formed C-Cl in NCC1(Cl)C=CC(c2ccc(C(F)(F)F)cc2)C=C1 267.8, H-Cl in hydrogen chloride, Cl 431.1; ΔH 560.8 - 698.9 = -138.1 kJ/mol